# Isomers (computed, gas phase, 298.15 K)

## C13H11ClO2 (±0.3 kcal/mol)

isomer	ΔH relative to the lowest isomer listed (kcal/mol)
C=C/C=C(/C(C)=O)C(=O)c1ccc(Cl)cc1	0.0
C=C/C=C(\C(C)=O)C(=O)c1ccc(Cl)cc1	1.2

## C11H15BrO3 (±0.7 kcal/mol)

isomer	ΔH relative to the lowest isomer listed (kcal/mol)
COc1ccc(CC(Br)(OC)OC)cc1	0.0
COCc1cccc(O[C@](C)(Br)OC)c1	1.5